Geometry, computed (gas phase, Å, at the energy minimum):

**CC(C)[C@H]1CC[C@H]([S@](C)=O)C1, C9H18OS**

29
CC(C)[C@H]1CC[C@H]([S@](C)=O)C1
H 4.105 0.684 -1.847
H -3.968 -0.229 1.361
H 2.085 1.569 -0.561
H -2.433 -0.107 3.291
C 0.601 0.381 -1.691
H 0.784 1.078 -2.507
O 2.139 -1.964 -0.518
C 3.667 -0.312 -1.888
H 0.441 1.598 1.101
C -1.577 -0.293 2.642
H 2.966 -0.402 -2.715
H -0.509 -1.151 0.242
C 0.644 0.579 0.763
C -0.667 -0.068 0.305
H -1.392 -1.369 2.633
C -1.850 0.208 1.227
S 2.815 -0.653 -0.343
H -1.987 1.295 1.266
C -3.131 -0.421 0.690
H 0.762 -0.634 -2.061
H -0.709 0.193 3.085
H -3.013 -1.503 0.604
C 1.536 0.628 -0.493
H 4.450 -1.060 -1.982
H -3.394 -0.032 -0.293
H -1.538 -0.066 -1.717
H -1.135 1.523 -1.064
H 1.121 0.049 1.587
C -0.813 0.479 -1.115

Rotational constants (GHz): 2.001, 0.510, 0.469

**CC(C)[C@H]1CC[C@@H]1[N+](=O)[O-], C7H13NO2**

23
CC(C)[C@H]1CC[C@@H]1[N+](=O)[O-]
C -1.295 -1.729 0.122
H -1.333 -0.099 -1.268
C -0.585 -0.760 -0.816
H -0.572 -2.392 0.600
H -0.555 -2.102 -2.517
N -0.196 0.641 2.405
O 0.861 0.274 2.895
H 0.660 3.144 0.570
C 0.929 2.092 0.597
C -0.172 1.101 0.989
H 0.419 1.737 -1.510
H -2.008 -2.347 -0.422
H 2.063 1.180 -1.135
H 1.801 1.940 1.229
H 0.643 -0.810 -2.609
H 0.893 -2.172 -1.514
O -1.274 0.645 2.985
H 1.150 -0.502 0.443
C 0.388 0.109 -0.048
C 0.140 -1.501 -1.932
H -1.839 -1.203 0.908
C 1.063 1.320 -0.736
H -1.180 1.436 0.764

Rotational constants (GHz): 1.897, 1.023, 0.770

**C=CCC(=O)Nc1cccc(N)c1, C10H12N2O**

25
C=CCC(=O)Nc1cccc(N)c1
O -0.575 1.252 2.047
C -1.442 -3.023 -0.910
C -0.422 -2.494 -1.688
C -0.260 -0.599 -0.220
H 0.663 3.399 1.753
C -1.284 -1.114 0.568
C -1.875 -2.332 0.222
H 0.974 -0.883 -1.963
H 3.012 3.425 -1.689
H 1.080 0.909 -0.597
C 1.167 2.636 1.162
H -0.086 -3.031 -2.564
H 2.056 2.326 1.716
N -2.939 -2.817 0.982
H -2.962 -2.475 1.928
H 3.575 2.549 -0.161
C 0.218 1.440 1.144
C 0.175 -1.288 -1.355
H -3.057 -3.815 0.944
H -1.612 -0.571 1.439
H -1.906 -3.963 -1.178
H 0.782 3.656 -0.756
C 1.558 3.161 -0.183
C 2.778 3.035 -0.709
N 0.384 0.617 0.069

Rotational constants (GHz): 1.700, 0.422, 0.343

**C=CCCC(=N)CC(=O)O, C7H11NO2**

21
C=CCCC(=N)CC(=O)O
H 2.049 -0.175 0.614
H -1.747 -0.625 1.739
C -0.067 -0.310 0.889
H 0.034 2.872 -0.498
O 0.808 -3.079 1.279
C -0.279 1.178 0.766
C -0.672 1.327 -1.763
C 1.233 -0.850 0.356
H -0.334 1.711 -2.719
C 1.695 -2.256 0.734
H 1.181 1.599 -0.767
C 0.122 1.786 -0.576
H -2.121 0.097 -0.826
H 1.175 -0.834 -0.737
C -1.732 0.520 -1.741
N -0.905 -1.104 1.430
H -2.242 0.255 -2.655
H 0.325 1.648 1.546
O 2.827 -2.588 0.504
H -1.322 1.404 0.991
H -0.029 -2.577 1.433

Rotational constants (GHz): 2.297, 0.722, 0.676

**CC(=O)Nc1ncc(CS[C@H]2CCC[C@H]2C(C)C)s1, C14H22N2OS2**

41
CC(=O)Nc1ncc(CS[C@H]2CCC[C@H]2C(C)C)s1
H 1.508 -2.098 1.807
H -3.269 1.374 2.131
C -2.202 0.029 -1.544
H 4.514 3.535 -3.848
H 3.890 2.984 -5.400
H -2.701 -0.612 3.153
H -2.122 2.260 3.119
H 0.664 -3.632 1.599
H -0.383 2.048 1.507
C 2.770 2.342 -3.719
H -0.438 -2.110 -2.502
S 0.026 1.446 -2.510
H 0.577 -2.025 4.239
N 2.470 1.007 -3.677
C 4.081 2.687 -4.370
H -2.541 1.057 -1.427
H 0.377 -2.314 0.464
N 1.101 -0.806 -3.154
C -1.852 0.074 3.150
H 3.116 0.325 -4.036
H -0.024 -0.004 0.298
C -0.127 -1.081 -2.602
H -0.229 -3.560 3.915
C -0.338 -2.478 3.848
C -0.918 0.070 0.918
S -2.249 -0.824 0.058
H 0.240 -0.096 2.671
H 4.782 1.856 -4.370
H -1.552 0.222 4.186
C -2.231 1.403 2.457
H -2.944 -0.489 -2.151
O 2.003 3.177 -3.280
H -1.748 2.045 0.404
C 0.558 -2.551 1.512
H -1.162 -2.182 4.497
C -0.705 -0.528 2.317
C -0.569 -2.045 2.404
C -1.298 1.513 1.240
C -0.861 -0.008 -2.202
H -1.508 -2.491 2.060
C 1.297 0.480 -3.162

Rotational constants (GHz): 0.563, 0.154, 0.151